## Enthalpies of isomers, computed (gas phase, 298.15 K)

### C10H14O2 (±0.2 kcal/mol)

isomer	enthalpy above the lowest of these (kcal/mol)
O=C[C@@H]1CC[C@@H](C2CCC2)C1=O	0.3
O=C[C@@H]1CC[C@H](C2CCC2)C1=O	0.0

### C12H18F3N3OS (±0.9 kcal/mol)

isomer	enthalpy above the lowest of these (kcal/mol)
CNCCO[C@@H]1CC[C@@](C)(C(F)(F)F)c2cnsc2N1	8.9
N[C@@H]1CCC[C@@H](C(F)(F)F)[C@H](Nc2cc(CO)ns2)C1	0.0

### C6H13PS (±0.18 kcal/mol)

isomer	enthalpy above the lowest of these (kcal/mol)
CS[C@@H]1C[C@@H]1P(C)C	2.3
CS[C@@H]1C[C@H]1P(C)C	0.0

### C6H13NO (±0.18 kcal/mol)

isomer	enthalpy above the lowest of these (kcal/mol)
CO[C@@H]1C[N@]1C(C)C	3.2
CO[C@@H]1C[N@@]1C(C)C	0.0

### C6H10O2S (±0.19 kcal/mol)

isomer	enthalpy above the lowest of these (kcal/mol)
C=C[C@@H](O)OC/C=C\S	0.6
C=C[C@@H](O)OC/C=C/S	0.0

### C13H13F3O (±0.3 kcal/mol)

isomer	enthalpy above the lowest of these (kcal/mol)
O=C(/C=C\CCc1ccccc1)CC(F)(F)F	0.9
O=C(/C=C/CCc1ccccc1)CC(F)(F)F	0.0